**Calculated interaction energies (gas phase, molecules kept rigid in the shapes that they have in contact, zero with the same shapes far apart, ±0.004 eV)**

CO/C=C/CF and hydrogen chloride (Cl), F···Cl:

distance (Å): energy (eV)
2.85: -0.112
3.05: -0.211
3.25: -0.233
3.45: -0.221
3.65: -0.198
3.95: -0.159
4.25: -0.124
4.75: -0.081
5.25: -0.052
6.25: -0.022
7.25: -0.010
9.25: -0.002

COC(=N)C[SiH3] and uracil (O=c1cc[nH]c(=O)[nH]1), N···H:

1.44: -0.150
1.64: -0.431
1.84: -0.493
2.04: -0.462
2.24: -0.397
2.54: -0.292
2.84: -0.205
3.34: -0.111
3.84: -0.059
4.84: -0.017
5.84: -0.004
7.84: 0.001